**Calculated proton affinities (isolated molecules, 298.15 K, ±0.5 kcal/mol)**

**CSCSC(C)=O**

ion formed	atom	proton affinity (kcal/mol)
CSCSC(C)=[OH+]	O	204.4
C[SH+]CSC(C)=O	S	201.8
CSC[SH+]C(C)=O	S	188.8

**C[Si](C)(C)CC(=O)SCC#N**

ion formed	atom	proton affinity (kcal/mol)
C[Si](C)(C)CC(=[OH+])SCC#N	O	198.0
C[Si](C)(C)CC(=O)SCC#[NH+]	N	194.7

**C[Si](C)(C)CC(=O)SCCl**

ion formed	atom	proton affinity (kcal/mol)
C[Si](C)(C)CC(=[OH+])SCCl	O	202.0
C[Si](C)(C)CC(=O)[SH+]CCl	S	190.6

**C[Si](C)(C)CC(=O)SCc1ccncc1**

ion formed	atom	proton affinity (kcal/mol)
C[Si](C)(C)CC(=O)SCc1cc[nH+]cc1	N	229.1
C[Si](C)(C)CC(=[OH+])SCc1ccncc1	O	206.2
C[Si](C)(C)CC(=O)[SH+]Cc1ccncc1	S	195.6

**C[Si](C)(C)CSC(=O)COC(F)(F)F**

ion formed	atom	proton affinity (kcal/mol)
C[Si](C)(C)CSC(=[OH+])COC(F)(F)F	O	200.2
C[Si](C)(C)C[SH+]C(=O)COC(F)(F)F	S	190.5

**Cc1ccc(CC(=O)SCBr)cc1**

ion formed	atom	proton affinity (kcal/mol)
Cc1ccc(CC(=[OH+])SCBr)cc1	O	202.3
Cc1ccc(CC(=O)[SH+]CBr)cc1	S	191.8

**Cc1ccc(CSC(=O)CC(F)(F)F)cc1**

ion formed	atom	proton affinity (kcal/mol)
Cc1ccc(CSC(=[OH+])CC(F)(F)F)cc1	O	198.3
Cc1ccc(C[SH+]C(=O)CC(F)(F)F)cc1	S	188.2

**N#CCCC(=O)SCC(=O)O**

ion formed	atom	proton affinity (kcal/mol)
N#CCCC(=O)SCC(O)=[OH+]	O	204.6
N#CCCC(=[OH+])SCC(=O)O	O	201.8
N#CCCC(=O)SCC(=O)[OH2+]	O	188.8
N#CCCC(=O)[SH+]CC(=O)O	S	183.3